# Calculated enthalpies of isomers (isolated molecules, 298.15 K, machine-learned potential, ±1.1 kJ/mol)

## C9H12FN3O2S

isomer	relative enthalpy (kJ/mol)
CN(C)[C@H]1c2nnoc2[C@](F)(C=O)C[C@H]1S	10.5
CN(C)[C@H]1c2nnoc2[C@@](F)(C=O)C[C@@H]1S	2.7
CN(C)[C@H]1c2nnoc2[C@](F)(C=O)C[C@@H]1S	0.0
CN(C)[C@H]1c2nnoc2[C@@](F)(C=O)C[C@H]1S	5.4

## C13H20FN5O4S

isomer	relative enthalpy (kJ/mol)
CN(C)c1nnccc1OC(=O)[C@]1(C)[C@@H](F)C[C@H](S(N)(=O)=O)[C@@H]1N	7.9
CN(C)c1nnccc1OC(=O)[C@]1(C)[C@@H](F)C[C@H](S(N)(=O)=O)[C@H]1N	0.0
CN(C)c1nnccc1OC(=O)[C@]1(C)[C@H](F)C[C@H](S(N)(=O)=O)[C@H]1N	8.9
CN(C)c1nnccc1OC(=O)[C@]1(C)[C@@H](F)C[C@@H](S(N)(=O)=O)[C@H]1N	12.2

## C5H9FO2

isomer	relative enthalpy (kJ/mol)
CO[C@H](F)C[C@H]1CO1	0.0
CO[C@H](F)C[C@@H]1CO1	0.5